Heats of reaction, calculated (gas phase, 298.15 K, machine-learned potential, ±3 kJ/mol)

reaction: heat of reaction (kJ/mol)
COC(=O)CNC(=O)C(N)Br + ClCl (chlorine) = COC(=O)C(Cl)NC(=O)C(N)Br + Cl (hydrogen chloride): -110
COC(=O)CNC(=O)C(N)Br + O (water) = COC(=O)CN + NC(Br)C(=O)O: 35
COC(=O)CNC(=O)C(N)Br + C (methane) = COC(=O)CNC(C)=O + NCBr: 15
COC(=O)CNC(=O)C(N)Br + Cl (hydrogen chloride) = COC(=O)CNC(=O)C(N)Cl + Br (hydrogen bromide): 12